# Reaction thermochemistry (computed, gas phase, 298.15 K, machine-learned potential, ±2 kJ/mol)

reaction,type,heat of reaction (kJ/mol),Gibbs energy of reaction (kJ/mol)
CN(C)NC(N)=S + chlorine (ClCl) = CN(CCl)NC(N)=S + hydrogen chloride (Cl),chlorination of a saturated carbon,-133,-129
C=C(C)CF + hydrogen chloride (Cl) = CC(C)(Cl)CF,addition of hydrogen chloride to the C=C bond,-77,-30